Calculated isomers of C8H11NO4Si (isolated molecules, 298.15 K, ±3 kJ/mol):

isomer: enthalpy above the lowest of these (kJ/mol)
- O=[N+]([O-])c1ccc(CC(O)(O)[SiH3])cc1: 198
- O=[N+]([O-])c1ccc(C(O)(O)C[SiH3])cc1: 167
- CO[SiH2]OCc1ccc([N+](=O)[O-])cc1: 0